## Reaction thermochemistry (calculated, gas phase, 298.15 K, machine-learned potential, ±0.7 kcal/mol)

reaction: type; ΔH (kcal/mol)
CC(=O)c1ccc2cccc(S)c2c1 + O[N+](=O)[O-] (nitric acid) -> CC(=O)c1cc([N+](=O)[O-])c2cccc(S)c2c1 + O (water): nitration of the aromatic ring with nitric acid; -25.3
CC(=O)c1ccc2cccc(S)c2c1 + [H][H] (hydrogen) -> CC(O)c1ccc2cccc(S)c2c1: hydrogenation of the C=O bond; -11.8
C#Cc1cccc(N)c1 + O[N+](=O)[O-] (nitric acid) -> C#Cc1cc(N)cc([N+](=O)[O-])c1 + O (water): nitration of the aromatic ring with nitric acid; -30.2
C#Cc1cccc(N)c1 + ClCl (chlorine) -> C#Cc1cccc(N)c1Cl + Cl (hydrogen chloride): chlorination of the aromatic ring; -29.4
O=C1C=CC=CC1O + C#N (hydrogen cyanide) -> N#CC1(O)C=CC=CC1O: addition of hydrogen cyanide to the carbonyl group; -5.5
O=C1C=CC=CC1O + O (water) -> O=C1CC(O)C=CC1O: addition of water to the C=C bond; -4.2
NCS(=O)(=O)NCCc1ccccc1 + ClCl (chlorine) -> NCS(=O)(=O)NCC(Cl)c1ccccc1 + Cl (hydrogen chloride): chlorination of a saturated carbon; -29.7
NCS(=O)(=O)NCCc1ccccc1 + O[N+](=O)[O-] (nitric acid) -> NCS(=O)(=O)NCCc1ccc([N+](=O)[O-])cc1 + O (water): nitration of the aromatic ring with nitric acid; -28.2
CC#CC=CC#N + C (methane) -> C#CC=CC#N + CC (ethane): exchange of groups with methane; 8.3
CC#CC=CC#N + O (water) -> CC#CC=CC(N)=O: addition of water to the C≡N bond; -18.2
O=S(=O)(NCF)c1cccc(Br)c1 + Cl (hydrogen chloride) -> O=S(=O)(NCF)c1cccc(Cl)c1 + Br (hydrogen bromide): exchange of bromine for chlorine; 1.0
O=S(=O)(NCF)c1cccc(Br)c1 + ClCl (chlorine) -> O=S(=O)(NC(F)Cl)c1cccc(Br)c1 + Cl (hydrogen chloride): chlorination of a saturated carbon; -27.7
COC(=O)NCCO + O (water) -> COC(=O)O + NCCO (ethanolamine): hydrolysis of the C(=O)-N bond; 8.0
COC(=O)NCCO + C (methane) -> CCNC(=O)OC + CO (methanol): exchange of groups with methane; 7.0
CC1CCCC(N(C)C)N1 + ClCl (chlorine) -> CC1CCCC(N(C)CCl)N1 + Cl (hydrogen chloride): chlorination of a saturated carbon; -34.8
CC1CCCC(N(C)C)N1 + ClCl (chlorine) -> CC1NC(N(C)C)CCC1Cl + Cl (hydrogen chloride): chlorination of a saturated carbon; -31.8
C=C(C)c1cccnc1 (3-isopropenylpyridine) + Br (hydrogen bromide) -> CC(CBr)c1cccnc1: addition of hydrogen bromide to the C=C bond; -13.8
C=C(C)c1cccnc1 (3-isopropenylpyridine) + ClCl (chlorine) -> C=C(CCl)c1cccnc1 + Cl (hydrogen chloride): chlorination of a saturated carbon; -26.6
NC(=O)c1ccc2ccc(C(N)=O)nc2c1 + ClCl (chlorine) -> NC(=O)c1cc(Cl)c2ccc(C(N)=O)nc2c1 + Cl (hydrogen chloride): chlorination of the aromatic ring; -28.4
NC(=O)c1ccc2ccc(C(N)=O)nc2c1 + O (water) -> N (ammonia) + NC(=O)c1ccc2ccc(C(=O)O)nc2c1: hydrolysis of the C(=O)-N bond; 3.7
NCNc1nn[nH]n1 + ClCl (chlorine) -> NC(Cl)Nc1nn[nH]n1 + Cl (hydrogen chloride): chlorination of a saturated carbon; -32.9